**Isomers of C3H4BrN3, calculated (isolated molecules, 298.15 K, from a machine-learned potential, ±1.4 kJ/mol)**

isomer,relative enthalpy (kJ/mol)
Nc1nc(Br)c[nH]1,0.0
Nc1c[nH]c(Br)n1,12.8
BrCc1nc[nH]n1,24.1
Nc1cc(Br)[nH]n1,55.8
Nc1cc(Br)n[nH]1,61.9
Cc1n[nH]nc1Br,84.5